# Enthalpies of isomers, calculated (isolated molecules, 298.15 K, machine-learned potential, ±0.009 eV)

## C7H15NO

{"isomer": "CC(C)(C)C/N=C/CO", "delta_h_relative_to_the_lowest_isomer_listed_ev": 0.000}
{"isomer": "CC(C)(C)C/N=C\\CO", "delta_h_relative_to_the_lowest_isomer_listed_ev": 0.289}

## C6H12O2

{"isomer": "CO/C=C/CCOC", "delta_h_relative_to_the_lowest_isomer_listed_ev": 0.000}
{"isomer": "CO/C=C\\CCOC", "delta_h_relative_to_the_lowest_isomer_listed_ev": 0.063}

## C18H27N5O

{"isomer": "COc1ncncc1[C@H](N)C#CN1CN[C@@H]2CCCCCC[C@H]2C1", "delta_h_relative_to_the_lowest_isomer_listed_ev": 0.000}
{"isomer": "COc1ncncc1[C@H](N)C#CN1CN[C@H]2CCCCCC[C@@H]2C1", "delta_h_relative_to_the_lowest_isomer_listed_ev": 0.015}
{"isomer": "COc1ncncc1[C@H](N)C#CN1CN[C@H]2CCCCCC[C@H]2C1", "delta_h_relative_to_the_lowest_isomer_listed_ev": 0.106}
{"isomer": "COc1ncncc1[C@H](N)C#CN1CN[C@@H]2CCCCCC[C@@H]2C1", "delta_h_relative_to_the_lowest_isomer_listed_ev": 0.116}

## C8H14O3

{"isomer": "CC(=O)[C@H]1CCC[C@@H](CO)O1", "delta_h_relative_to_the_lowest_isomer_listed_ev": 0.000}
{"isomer": "CC(=O)[C@H]1CCC[C@H](CO)O1", "delta_h_relative_to_the_lowest_isomer_listed_ev": 0.035}

## C13H21FN2O

{"isomer": "CCO[C@H]1c2nn(C(C)(C)C)cc2CC[C@@H]1F", "delta_h_relative_to_the_lowest_isomer_listed_ev": 0.000}
{"isomer": "CCO[C@H]1c2nn(C(C)(C)C)cc2CC[C@H]1F", "delta_h_relative_to_the_lowest_isomer_listed_ev": 0.054}

## C7H9BrO2

{"isomer": "C=C[C@H](O/C=C\\Br)C(C)=O", "delta_h_relative_to_the_lowest_isomer_listed_ev": 0.000}
{"isomer": "C=C[C@H](O/C=C/Br)C(C)=O", "delta_h_relative_to_the_lowest_isomer_listed_ev": 0.020}

## C8H10O2

{"isomer": "C[C@@H]1C=C[C@H](C(=O)O)C=C1", "delta_h_relative_to_the_lowest_isomer_listed_ev": 0.000}
{"isomer": "C[C@@H]1C=C[C@@H](C(=O)O)C=C1", "delta_h_relative_to_the_lowest_isomer_listed_ev": 0.000}

## C14H16N4O5

{"isomer": "C[C@](c1ccnc2oncc12)([C@@H]1CNCC[C@H]1C(=O)O)[N+](=O)[O-]", "delta_h_relative_to_the_lowest_isomer_listed_ev": 0.000}
{"isomer": "C[C@](c1ccnc2oncc12)([C@H]1CNCC[C@@H]1C(=O)O)[N+](=O)[O-]", "delta_h_relative_to_the_lowest_isomer_listed_ev": 0.012}
{"isomer": "C[C@](c1ccnc2oncc12)([C@H]1CNCC[C@H]1C(=O)O)[N+](=O)[O-]", "delta_h_relative_to_the_lowest_isomer_listed_ev": 0.078}
{"isomer": "C[C@](c1ccnc2oncc12)([C@@H]1CNCC[C@@H]1C(=O)O)[N+](=O)[O-]", "delta_h_relative_to_the_lowest_isomer_listed_ev": 0.079}